Heats of reaction (computed, gas phase, 298.15 K, machine-learned potential, ±0.02 eV)

| reaction | type | heat of reaction (eV) | Gibbs energy of reaction (eV) |
| --- | --- | --- | --- |
| C#CCC=CCBr + ammonia, N -> C#CCC=CCN + hydrogen bromide, Br | exchange of bromine for amino | 0.243 | 0.263 |
| C#CCC=CCBr + hydrogen, [H][H] -> C#CCCCCBr | hydrogenation of the C=C bond | -1.290 | -0.885 |
| C#CCC=CCBr + water, O -> C#CCCC(O)CBr | addition of water to the C=C bond | -0.531 | -0.032 |
| C#CCC=CCBr + methane, C -> ethylacetylene, C#CCC + C=CCBr | exchange of groups with methane | 0.199 | 0.117 |
| C#CCC=CCBr + hydrogen chloride, Cl -> C#CCCC(Cl)CBr | addition of hydrogen chloride to the C=C bond | -0.698 | -0.209 |
| C#CCC=CCBr + 1,3-butadiene, C=CC=C -> C#CCC1CC=CCC1CBr | Diels-Alder reaction with 1,3-butadiene | -1.806 | -1.130 |
| C#CCC=CCBr + chlorine, ClCl -> C#CC(Cl)C=CCBr + hydrogen chloride, Cl | chlorination of a saturated carbon | -1.106 | -1.082 |
| C#CCC=CCBr + hydrogen bromide, Br -> C#CCC(Br)CCBr | addition of hydrogen bromide to the C=C bond | -0.770 | -0.275 |